**Bond lengths and angles, calculated (gas phase, atoms numbered as in the SMILES, hydrogens last)**

NC[C@@H](F)CC(=O)O

| bond | length (Å) |
| --- | --- |
| N1-C2 | 1.458 |
| C2-C3 | 1.512 |
| C3-F4 | 1.400 |
| C3-C5 | 1.513 |
| C5-C6 | 1.500 |
| C6=O7 | 1.205 |
| C6-O8 | 1.347 |
| N1-H9 | 1.009 |
| N1-H10 | 1.011 |
| C2-H11 | 1.094 |
| C2-H12 | 1.089 |
| C3-H13 | 1.089 |
| C5-H14 | 1.089 |
| C5-H15 | 1.090 |
| O8-H16 | 0.965 |

| angle | value (degrees) |
| --- | --- |
| N1-C2-C3 | 110.3 |
| C2-C3-F4 | 107.6 |
| C2-C3-C5 | 114.6 |
| F4-C3-C5 | 106.8 |
| C3-C5-C6 | 112.3 |
| C5-C6-O7 | 126.0 |
| C5-C6-O8 | 111.5 |
| O7-C6-O8 | 122.5 |

C=C[C@@H](COC)C[C@@H](C=C)C(C)(C)C

| bond | length (Å) |
| --- | --- |
| C1=C2 | 1.332 |
| C2-C3 | 1.499 |
| C3-C4 | 1.521 |
| C4-O5 | 1.410 |
| O5-C6 | 1.407 |
| C3-C7 | 1.532 |
| C7-C8 | 1.534 |
| C8-C9 | 1.502 |
| C9=C10 | 1.333 |
| C8-C11 | 1.555 |
| C11-C12 | 1.528 |
| C11-C13 | 1.530 |
| C11-C14 | 1.528 |
| C1-H15 | 1.082 |
| C1-H16 | 1.081 |
| C2-H17 | 1.087 |
| C3-H18 | 1.092 |
| C4-H19 | 1.097 |
| C4-H20 | 1.100 |
| C6-H21 | 1.095 |
| C6-H22 | 1.095 |
| C6-H23 | 1.086 |
| C7-H24 | 1.093 |
| C7-H25 | 1.090 |
| C8-H26 | 1.096 |
| C9-H27 | 1.086 |
| C10-H28 | 1.081 |
| C10-H29 | 1.083 |
| C12-H30 | 1.090 |
| C12-H31 | 1.090 |
| C12-H32 | 1.091 |
| C13-H33 | 1.092 |
| C13-H34 | 1.091 |
| C13-H35 | 1.089 |
| C14-H36 | 1.089 |
| C14-H37 | 1.091 |
| C14-H38 | 1.092 |

| angle | value (degrees) |
| --- | --- |
| C1-C2-C3 | 124.8 |
| C2-C3-C4 | 109.0 |
| C2-C3-C7 | 111.3 |
| C4-C3-C7 | 110.4 |
| C3-C4-O5 | 109.4 |
| C4-O5-C6 | 111.4 |
| C3-C7-C8 | 113.4 |
| C7-C8-C9 | 109.0 |
| C7-C8-C11 | 113.3 |
| C9-C8-C11 | 112.4 |
| C8-C9-C10 | 124.7 |
| C8-C11-C12 | 112.0 |
| C8-C11-C13 | 109.8 |
| C8-C11-C14 | 109.0 |

C=C[C@@H](COC)C[C@H](C=C)C(C)(C)C

| bond | length (Å) |
| --- | --- |
| C1=C2 | 1.332 |
| C2-C3 | 1.504 |
| C3-C4 | 1.518 |
| C4-O5 | 1.413 |
| O5-C6 | 1.407 |
| C3-C7 | 1.536 |
| C7-C8 | 1.534 |
| C8-C9 | 1.501 |
| C9=C10 | 1.333 |
| C8-C11 | 1.556 |
| C11-C12 | 1.530 |
| C11-C13 | 1.529 |
| C11-C14 | 1.528 |
| C1-H15 | 1.080 |
| C1-H16 | 1.081 |
| C2-H17 | 1.086 |
| C3-H18 | 1.095 |
| C4-H19 | 1.097 |
| C4-H20 | 1.097 |
| C6-H21 | 1.095 |
| C6-H22 | 1.095 |
| C6-H23 | 1.086 |
| C7-H24 | 1.093 |
| C7-H25 | 1.088 |
| C8-H26 | 1.095 |
| C9-H27 | 1.087 |
| C10-H28 | 1.081 |
| C10-H29 | 1.083 |
| C12-H30 | 1.091 |
| C12-H31 | 1.089 |
| C12-H32 | 1.092 |
| C13-H33 | 1.091 |
| C13-H34 | 1.089 |
| C13-H35 | 1.092 |
| C14-H36 | 1.090 |
| C14-H37 | 1.090 |
| C14-H38 | 1.091 |

| angle | value (degrees) |
| --- | --- |
| C1-C2-C3 | 126.6 |
| C2-C3-C4 | 114.0 |
| C2-C3-C7 | 109.1 |
| C4-C3-C7 | 112.2 |
| C3-C4-O5 | 110.3 |
| C4-O5-C6 | 111.2 |
| C3-C7-C8 | 114.4 |
| C7-C8-C9 | 109.5 |
| C7-C8-C11 | 113.1 |
| C9-C8-C11 | 112.6 |
| C8-C9-C10 | 125.0 |
| C8-C11-C12 | 109.7 |
| C8-C11-C13 | 108.9 |
| C8-C11-C14 | 112.3 |

CSCCOc1ccccc1

| bond | length (Å) |
| --- | --- |
| C1-S2 | 1.802 |
| S2-C3 | 1.801 |
| C3-C4 | 1.512 |
| C4-O5 | 1.418 |
| O5-C6 | 1.362 |
| C6:C7 | 1.396 |
| C7:C8 | 1.384 |
| C8:C9 | 1.394 |
| C9:C10 | 1.386 |
| C10:C11 | 1.395 |
| C11:C6 | 1.392 |
| C1-H12 | 1.087 |
| C1-H13 | 1.087 |
| C1-H14 | 1.088 |
| C3-H15 | 1.090 |
| C3-H16 | 1.089 |
| C4-H17 | 1.093 |
| C4-H18 | 1.092 |
| C7-H19 | 1.080 |
| C8-H20 | 1.081 |
| C9-H21 | 1.080 |
| C10-H22 | 1.081 |
| C11-H23 | 1.079 |

| angle | value (degrees) |
| --- | --- |
| C1-S2-C3 | 100.0 |
| S2-C3-C4 | 112.5 |
| C3-C4-O5 | 106.8 |
| C4-O5-C6 | 117.3 |
| O5-C6-C7 | 115.6 |
| O5-C6-C11 | 124.3 |
| C7-C6-C11 | 120.1 |
| C6-C7-C8 | 119.9 |
| C7-C8-C9 | 120.5 |
| C8-C9-C10 | 119.2 |
| C9-C10-C11 | 121.0 |
| C10-C11-C6 | 119.3 |

C/N=C(/CC=O)OC

| bond | length (Å) |
| --- | --- |
| C1-N2 | 1.456 |
| N2=C3 | 1.265 |
| C3-C4 | 1.505 |
| C4-C5 | 1.512 |
| C5=O6 | 1.206 |
| C3-O7 | 1.359 |
| O7-C8 | 1.427 |
| C1-H9 | 1.085 |
| C1-H10 | 1.091 |
| C1-H11 | 1.091 |
| C4-H12 | 1.087 |
| C4-H13 | 1.088 |
| C5-H14 | 1.103 |
| C8-H15 | 1.084 |
| C8-H16 | 1.089 |
| C8-H17 | 1.088 |

| angle | value (degrees) |
| --- | --- |
| C1-N2-C3 | 116.9 |
| N2-C3-C4 | 119.8 |
| N2-C3-O7 | 121.1 |
| C4-C3-O7 | 118.9 |
| C3-C4-C5 | 109.7 |
| C4-C5-O6 | 124.2 |
| C3-O7-C8 | 119.5 |

COC(=O)n1cc(C(C)(C)[C@@H](F)CO)cn1

| bond | length (Å) |
| --- | --- |
| C1-O2 | 1.435 |
| O2-C3 | 1.320 |
| C3=O4 | 1.202 |
| C3-N5 | 1.402 |
| N5:C6 | 1.368 |
| C6:C7 | 1.368 |
| C7-C8 | 1.505 |
| C8-C9 | 1.528 |
| C8-C10 | 1.533 |
| C8-C11 | 1.534 |
| C11-F12 | 1.403 |
| C11-C13 | 1.511 |
| C13-O14 | 1.413 |
| C7:C15 | 1.426 |
| C15:N16 | 1.318 |
| N16:N5 | 1.356 |
| C1-H17 | 1.083 |
| C1-H18 | 1.086 |
| C1-H19 | 1.086 |
| C6-H20 | 1.075 |
| C9-H21 | 1.089 |
| C9-H22 | 1.088 |
| C9-H23 | 1.090 |
| C10-H24 | 1.088 |
| C10-H25 | 1.089 |
| C10-H26 | 1.090 |
| C11-H27 | 1.092 |
| C13-H28 | 1.093 |
| C13-H29 | 1.088 |
| O14-H30 | 0.960 |
| C15-H31 | 1.078 |

| angle | value (degrees) |
| --- | --- |
| C1-O2-C3 | 113.6 |
| O2-C3-O4 | 126.8 |
| O2-C3-N5 | 111.5 |
| O4-C3-N5 | 121.8 |
| C3-N5-C6 | 124.0 |
| C3-N5-N16 | 123.5 |
| C6-N5-N16 | 112.5 |
| N5-C6-C7 | 106.9 |
| C6-C7-C8 | 128.5 |
| C6-C7-C15 | 103.9 |
| C8-C7-C15 | 127.6 |
| C7-C8-C9 | 111.0 |
| C7-C8-C10 | 109.4 |
| C7-C8-C11 | 107.8 |